# Computed bonds broken and formed (isolated molecules, 298.15 K, bond dissociation enthalpies in kcal/mol, ±0.5 kcal/mol)

CC(=O)COC(=O)CC#N + hydrogen peroxide (OO) -> N#CCO + CC(=O)COC(=O)O: ΔH -61.4 kcal/mol
  broken: C-C in CC(=O)COC(=O)CC#N 84.6, O-O in hydrogen peroxide (OO) 50.1
  formed: C-O in N#CCO 83.3, C-O in CC(=O)COC(=O)O 112.8